## Computed proton affinities (isolated molecules, 298.15 K, machine-learned potential, ±0.02 eV)

### COC=NCc1ccc(OC)cc1

| ion formed | atom | proton affinity (eV) |
| --- | --- | --- |
| COC=[NH+]Cc1ccc(OC)cc1 | N | 9.942 |
| COC=NCc1ccc([OH+]C)cc1 | O | 8.288 |
| COc1ccc(CN=C[OH+]C)cc1 | O | 8.113 |

### NCC(N)C(=O)OCS

| ion formed | atom | proton affinity (eV) |
| --- | --- | --- |
| NCC([NH3+])C(=O)OCS | N | 9.798 |
| NC(C[NH3+])C(=O)OCS | N | 9.792 |
| NCC(N)C(=O)OC[SH2+] | S | 7.925 |